**Isomers, computed (gas phase, 298.15 K, from a machine-learned potential, ±0.3 kcal/mol)**

**C10H16N2O**

isomer	ΔH relative to the lowest isomer listed (kcal/mol)
C=CC[C@@H](C=C)N/C=C/NC(C)=O	3.1
C=CC[C@@H](C=C)N/C=C\NC(C)=O	0.0

**C14H26Cl2N2**

isomer	ΔH relative to the lowest isomer listed (kcal/mol)
CC[C@@H]1C[C@@H]2[C@@H]([C@H](N)CC2(Cl)Cl)[C@@H](C(C)C)CN1	10.4
CC[C@@H]1C[C@H]2[C@@H]([C@@H](N)CC2(Cl)Cl)[C@H](C(C)C)CN1	0.4
CC[C@@H]1C[C@@H]2[C@H]([C@@H](C(C)C)CN1)[C@@H](N)CC2(Cl)Cl	8.4
CC[C@@H]1C[C@@H]2[C@H]([C@H](N)CC2(Cl)Cl)[C@@H](C(C)C)CN1	0.0

**C13H11F3O**

isomer	ΔH relative to the lowest isomer listed (kcal/mol)
CC(=O)/C=C\C=C/c1ccc(C(F)(F)F)cc1	4.4
CC(=O)/C=C/C=C/c1ccc(C(F)(F)F)cc1	0.0
CC(=O)/C=C/C=C\c1ccc(C(F)(F)F)cc1	2.4
CC(=O)/C=C\C=C\c1ccc(C(F)(F)F)cc1	1.1